**Isomers of C11H7ClO, computed (isolated molecules, 298.15 K, ±2 kJ/mol)**

| isomer | ΔH relative to the lowest isomer listed (kJ/mol) |
| --- | --- |
| O=Cc1ccc2cccc(Cl)c2c1 | 0 |
| O=Cc1cccc2ccc(Cl)cc12 | 6 |